**Conformers (calculated, gas phase, atoms numbered as in the SMILES, hydrogens last, from a machine-learned potential, ±0.4 kJ/mol)**

**ClCC[C@@H](Cc1ccccc1)C1CC1**

conformer,shape,energy above the lowest (kJ/mol)
1,Cl1-C2-C3-C4 -64°; C2-C3-C4-C5 177°; C3-C4-C5-C6 -62°; C4-C5-C6-C7 -66°; C3-C4-C12-C13 89°,0.0
2,Cl1-C2-C3-C4 -64°; C2-C3-C4-C5 174°; C3-C4-C5-C6 62°; C4-C5-C6-C7 85°; C3-C4-C12-C13 160°,0.0
3,Cl1-C2-C3-C4 61°; C2-C3-C4-C5 62°; C3-C4-C5-C6 63°; C4-C5-C6-C7 85°; C3-C4-C12-C13 84°,2.3
4,Cl1-C2-C3-C4 63°; C2-C3-C4-C5 85°; C3-C4-C5-C6 -61°; C4-C5-C6-C7 -67°; C3-C4-C12-C13 152°,3.5
5,Cl1-C2-C3-C4 177°; C2-C3-C4-C5 65°; C3-C4-C5-C6 62°; C4-C5-C6-C7 87°; C3-C4-C12-C13 157°,5.2

**CN[C@@](SC1CC1)(c1cccc(C(=O)OC#N)c1)P(C)C**

conformer,shape,energy above the lowest (kJ/mol)
1,C1-N2-C3-S4 -59°; N2-C3-S4-C5 -57°; C3-S4-C5-C6 151°; N2-C3-C8-C9 29°; C11-C12-C13-O14 0°,0.0
2,C1-N2-C3-S4 -58°; N2-C3-S4-C5 -58°; C3-S4-C5-C6 151°; N2-C3-C8-C9 28°; C11-C12-C13-O14 179°,0.5
3,C1-N2-C3-S4 -55°; N2-C3-S4-C5 -44°; C3-S4-C5-C6 -155°; N2-C3-C8-C9 28°; C11-C12-C13-O14 -2°,2.0
4,C1-N2-C3-S4 -50°; N2-C3-S4-C5 -69°; C3-S4-C5-C6 78°; N2-C3-C8-C9 -168°; C11-C12-C13-O14 -1°,13.1
5,C1-N2-C3-S4 -52°; N2-C3-S4-C5 90°; C3-S4-C5-C6 173°; N2-C3-C8-C9 12°; C11-C12-C13-O14 1°,14.2

**CO[C@@H]1C[C@@H](C(=O)c2nc(O)ns2)C[C@@]1(C)[N+](=O)[O-]**

conformer,shape,energy above the lowest (kJ/mol)
1,C1-O2-C3-C4 -155°; C4-C5-C6-O7 -4°; C5-C6-C8-N9 6°; N9-C10-O11-H27 -180°; C14-C15-N17-O18 -143°,0.0
2,C1-O2-C3-C4 -73°; C4-C5-C6-O7 5°; C5-C6-C8-N9 5°; N9-C10-O11-H27 -179°; C14-C15-N17-O18 -8°,4.0
3,C1-O2-C3-C4 -78°; C4-C5-C6-O7 110°; C5-C6-C8-N9 -2°; N9-C10-O11-H27 180°; C14-C15-N17-O18 130°,5.0
4,C1-O2-C3-C4 -78°; C4-C5-C6-O7 125°; C5-C6-C8-N9 -6°; N9-C10-O11-H27 180°; C14-C15-N17-O18 -179°,5.4
5,C1-O2-C3-C4 -148°; C4-C5-C6-O7 5°; C5-C6-C8-N9 6°; N9-C10-O11-H27 0°; C14-C15-N17-O18 179°,5.8

**CO[C@@H]1C[C@@H](C(=O)c2nc(O)ns2)C[C@]1(C)[N+](=O)[O-]**

conformer,shape,energy above the lowest (kJ/mol)
1,C1-O2-C3-C4 -89°; C4-C5-C6-O7 15°; C5-C6-C8-N9 4°; N9-C10-O11-H27 -179°; C14-C15-N17-O18 -167°,0.0
2,C1-O2-C3-C4 -88°; C4-C5-C6-O7 106°; C5-C6-C8-N9 -2°; N9-C10-O11-H27 180°; C14-C15-N17-O18 15°,0.0
3,C1-O2-C3-C4 -89°; C4-C5-C6-O7 105°; C5-C6-C8-N9 -3°; N9-C10-O11-H27 -1°; C14-C15-N17-O18 -167°,4.1
4,C1-O2-C3-C4 -71°; C4-C5-C6-O7 -122°; C5-C6-C8-N9 3°; N9-C10-O11-H27 180°; C14-C15-N17-O18 138°,4.6